**Bond strengths (computed, gas phase, 298.15 K, from a machine-learned potential, ±2 kJ/mol)**

CC(=O)NCC=Cc1cccc(N(C)C)c1:

bond	radicals formed	bond dissociation enthalpy (kJ/mol)
C-C	[CH]=CCNC(C)=O + CN(C)c1c[c]ccc1	489
C-H	CC(=O)NCC=Cc1[c]ccc(N(C)C)c1 + [H]	476
C-H	CC(=O)NCC=Cc1c[c]cc(N(C)C)c1 + [H]	469
C-H	CC(=O)NCC=Cc1cc[c]c(N(C)C)c1 + [H]	466
C-H	CC(=O)NCC=Cc1[c]c(N(C)C)ccc1 + [H]	465
N-H	CC(=O)[N]CC=Cc1cccc(N(C)C)c1 + [H]	451
C-H	CC(=O)NC[C]=Cc1cccc(N(C)C)c1 + [H]	451
C-H	CC(=O)NCC=[C]c1cccc(N(C)C)c1 + [H]	424
C-H	[CH2]C(=O)NCC=Cc1cccc(N(C)C)c1 + [H]	414
C-N	C[C]=O + CN(C)c1cccc(C=CC[NH])c1	407
C-N	CC(=O)NCC=Cc1c[c]ccc1 + C[N]C	397
C-C	[CH2]NC(C)=O + [CH]=Cc1cccc(N(C)C)c1	397
C-H	[CH2]N(C)c1cccc(C=CCNC(C)=O)c1 + [H]	376
C-C	[CH3] + CN(C)c1cccc(C=CCN[C]=O)c1	369
C-H	CC(=O)N[CH]C=Cc1cccc(N(C)C)c1 + [H]	326
C-N	CC([NH])=O + [CH2]C=Cc1cccc(N(C)C)c1	322
C-N	C[N]c1cccc(C=CCNC(C)=O)c1 + [CH3]	296

O=C(O)CC1C=CCC1:

bond	radicals formed	bond dissociation enthalpy (kJ/mol)
C-H	O=C(O)CC1[C]=CCC1 + [H]	476
C-H	O=C(O)CC1C=[C]CC1 + [H]	476
O-H	[O]C(=O)CC1C=CCC1 + [H]	459
C-O	O=[C]CC1C=CCC1 + [OH]	457
C-H	O=C(O)CC1[CH]CC=C1 + [H]	407
C-H	O=C(O)[CH]C1C=CCC1 + [H]	394
C-C	O=[C]O + [CH2]C1C=CCC1	391
C-H	O=C(O)CC1C=C[CH]C1 + [H]	354
C-H	O=C(O)C[C]1C=CCC1 + [H]	349
C-C	[CH2]C(=O)O + [CH]1C=CCC1	295